Vibrations (computed, gas phase, harmonic)

**CN(C)CC(=N)OCc1ccco1, C9H14N2O2**

Frequencies (harmonic, cm-1): 28, 38, 61, 76, 109, 145, 177, 252, 260, 270, 285, 326, 379, 399, 415, 492, 574, 612, 651, 672, 754, 785, 828, 881, 885, 900, 924, 940, 960, 993, 1002, 1026, 1034, 1072, 1086, 1111, 1123, 1132, 1184, 1186, 1212, 1241, 1258, 1297, 1301, 1315, 1351, 1391, 1428, 1445, 1454, 1470, 1489, 1495, 1497, 1506, 1511, 1520, 1548, 1653, 1718, 2951, 2954, 2969, 3072, 3076, 3082, 3086, 3124, 3130, 3134, 3259, 3270, 3292, 3481
Zero-point energy: 598.2 kJ/mol
Entropy at 298.15 K (vibrations below 60 cm^-1 counted as 60): 479.3 J/(mol K)
Rotational constants (GHz): 2.339, 0.293, 0.288

**CC(=O)OC1CCN(OC(C)=O)CC1, C9H15NO4**

Frequencies (harmonic, cm-1): 38, 43, 50, 57, 74, 97, 108, 133, 199, 236, 258, 327, 351, 372, 407, 439, 452, 498, 524, 605, 608, 639, 657, 703, 812, 828, 869, 910, 912, 946, 977, 988, 1027, 1030, 1046, 1051, 1068, 1070, 1072, 1118, 1153, 1159, 1211, 1252, 1274, 1285, 1290, 1316, 1359, 1374, 1379, 1395, 1402, 1404, 1410, 1423, 1472, 1481, 1484, 1488, 1488, 1489, 1506, 1524, 1797, 1820, 2992, 3002, 3059, 3061, 3065, 3066, 3102, 3110, 3113, 3119, 3122, 3140, 3145, 3177, 3182
Zero-point energy: 638.1 kJ/mol
Entropy at 298.15 K (vibrations below 60 cm^-1 counted as 60): 512.6 J/(mol K)
Rotational constants (GHz): 1.770, 0.308, 0.298

**Cc1ccc(-c2ccc(C(N)=O)o2)cc1, C12H11NO2**

Frequencies (harmonic, cm-1): 10, 26, 53, 82, 85, 125, 143, 191, 224, 276, 331, 346, 407, 414, 433, 503, 544, 547, 620, 621, 648, 672, 679, 723, 765, 810, 814, 835, 848, 893, 938, 964, 969, 984, 1009, 1034, 1037, 1064, 1081, 1092, 1134, 1183, 1205, 1245, 1249, 1306, 1314, 1342, 1387, 1388, 1418, 1445, 1497, 1500, 1533, 1588, 1611, 1624, 1650, 1667, 1756, 3038, 3105, 3128, 3174, 3176, 3195, 3207, 3263, 3280, 3615, 3757
Zero-point energy: 537.3 kJ/mol
Entropy at 298.15 K (vibrations below 60 cm^-1 counted as 60): 493.9 J/(mol K)
Rotational constants (GHz): 1.907, 0.271, 0.238

**O=C(C[C@]1([N+](=O)[O-])CC[C@H]1CO)c1cncnn1, C10H12N4O4**

Frequencies (harmonic, cm-1): 24, 32, 59, 78, 86, 108, 137, 146, 157, 181, 212, 286, 302, 337, 352, 361, 378, 396, 423, 473, 484, 499, 572, 601, 638, 661, 717, 743, 778, 793, 813, 857, 887, 904, 938, 956, 963, 1000, 1016, 1020, 1047, 1060, 1072, 1101, 1119, 1122, 1142, 1156, 1179, 1207, 1226, 1252, 1257, 1283, 1291, 1300, 1320, 1348, 1387, 1399, 1409, 1412, 1423, 1433, 1453, 1472, 1499, 1519, 1559, 1599, 1608, 1759, 3018, 3070, 3074, 3081, 3083, 3095, 3116, 3142, 3170, 3203, 3213, 3805
Zero-point energy: 603.2 kJ/mol
Entropy at 298.15 K (vibrations below 60 cm^-1 counted as 60): 539.4 J/(mol K)
Rotational constants (GHz): 0.906, 0.231, 0.217